## Enthalpies of isomers (computed, isolated molecules, 298.15 K)

### C16H30ClFN4OS (±0.015 eV)

isomer: ΔH relative to the lowest isomer listed (eV)
N[C@]1([C@](O)(Cl)NCN2CC[C@H]3CCCC[C@@H]3NC2)SCCC[C@H]1F: 0.000
N[C@]1([C@](O)(Cl)NCN2CC[C@@H]3CCCC[C@H]3NC2)SCCC[C@@H]1F: 0.050
N[C@]1([C@](O)(Cl)NCN2CC[C@@H]3CCCC[C@H]3NC2)SCCC[C@H]1F: 0.176
N[C@]1([C@](O)(Cl)NCN2CC[C@H]3CCCC[C@H]3NC2)SCCC[C@@H]1F: 0.197

### C14H17N3O5S2 (±0.015 eV)

C#C[C@H]1[C@H](C)[C@@H](C(=O)O)[C@H](/C(S)=N\c2cnoc2)C[C@@H]1S(N)(=O)=O: 0.000
C#C[C@H]1[C@H](C)[C@H](C(=O)O)[C@H](/C(S)=N/c2cnoc2)C[C@@H]1S(N)(=O)=O: 0.004
C#C[C@H]1[C@H](C)[C@H](C(=O)O)[C@@H](/C(S)=N\c2cnoc2)C[C@H]1S(N)(=O)=O: 0.063
C#C[C@H]1[C@H](C)[C@H](C(=O)O)[C@H](/C(S)=N\c2cnoc2)C[C@H]1S(N)(=O)=O: 0.102

### C19H26N2OS2 (±0.015 eV)

CCS[C@]12CCCO[C@@H]1CC[C@@H](NCc1cccc3sccc13)N2: 0.000
CCS[C@]12CCCO[C@H]1CC[C@H](NCc1cccc3sccc13)N2: 0.268
CCS[C@]12CCCO[C@H]1CC[C@@H](NCc1cccc3sccc13)N2: 0.322
CCS[C@]12CCCO[C@@H]1CC[C@H](NCc1cccc3sccc13)N2: 0.370

### C12H8FN3O4S (±0.013 eV)

O=C(O)c1cccc(/C=C(\c2ncc(F)[nH]2)[N+](=O)[O-])c1S: 0.000
O=C(O)c1cccc(/C=C(/c2ncc(F)[nH]2)[N+](=O)[O-])c1S: 0.034

### C16H17N (±0.012 eV)

C/N=C(\Cc1ccc(C)cc1)c1ccccc1: 0.000
C/N=C(/Cc1ccc(C)cc1)c1ccccc1: 0.015

### C11H12F2OS (±0.03 eV)

Cc1ccc(CSC(=O)CC(F)F)cc1: 0.000
C=C[C@H](OC/C=C/c1cccs1)C(F)F: 2.069

### C14H15N (±0.03 eV)

CC(C)/C=C/C=C/c1ccc(C#N)cc1: 0.000
N#Cc1ccc(/C=C/CC2CCC2)cc1: 0.516
C=C/C=C/C=C/C=C/c1ccc(N)cc1: 0.617
C#C/C=C\N[C@H](C=C)c1ccc(C)cc1: 1.880
C#CC/C=C\N[C@H](C=C)c1ccccc1: 2.221

### C15H18O2 (±0.012 eV)

Cc1ccc([C@H](O)/C=C/C(=O)C2CCC2)cc1: 0.000
Cc1ccc([C@H](O)/C=C\C(=O)C2CCC2)cc1: 0.017